**Effects of one substituent, computed (isolated molecules, 298.15 K, ±0.02 eV)**

Bond dissociation enthalpy

substituent	molecule	product	bond dissociation enthalpy (eV)
methyl	CC(=O)OC(C)CO	C[C](CO)OC(C)=O + [H]	4.261
2-furyl	CC(=O)OC(CO)c1ccco1	CC(=O)O[C](CO)c1ccco1 + [H]	3.739
H	CC(=O)OCCO	CC(=O)O[CH]CO + [H]	4.304
bromo	CC(=O)OC(Br)CO	CC(=O)O[C](Br)CO + [H]	4.328
trifluoromethoxy	CC(=O)OC(CO)OC(F)(F)F	CC(=O)O[C](CO)OC(F)(F)F + [H]	4.448

Deprotonation enthalpy

substituent	molecule	product	deprotonation enthalpy (eV)
ethyl	CCC(O)C(=O)OCS(C)(=O)=O	CCC(O)C(=O)O[CH-]S(C)(=O)=O	15.489
nitro	CS(=O)(=O)COC(=O)C(O)[N+](=O)[O-]	CS(=O)(=O)[CH-]OC(=O)C(O)[N+](=O)[O-]	15.183
formyl	CS(=O)(=O)COC(=O)C(O)C=O	CS(=O)(=O)[CH-]OC(=O)C(O)C=O	15.368
fluoro	CS(=O)(=O)COC(=O)C(O)F	CS(=O)(=O)[CH-]OC(=O)C(O)F	15.286
methoxy	COC(O)C(=O)OCS(C)(=O)=O	COC(O)C(=O)O[CH-]S(C)(=O)=O	15.440

Loss of hydrogen from the alcohol

substituent	molecule	product	reaction enthalpy (eV)
acetamido	CC(=O)NCOC(=O)C(O)C(=O)O	CC(=O)NCOC(=O)C(=O)C(=O)O + [H][H]	1.215
nitro	O=C(O)C(O)C(=O)OC[N+](=O)[O-]	O=C(O)C(=O)C(=O)OC[N+](=O)[O-] + [H][H]	1.286
aminomethyl	NCCOC(=O)C(O)C(=O)O	NCCOC(=O)C(=O)C(=O)O + [H][H]	1.279
acetyl	CC(=O)COC(=O)C(O)C(=O)O	CC(=O)COC(=O)C(=O)C(=O)O + [H][H]	1.267
tert-butyl	CC(C)(C)COC(=O)C(O)C(=O)O	CC(C)(C)COC(=O)C(=O)C(=O)O + [H][H]	1.254